# Tautomeric equilibria (computed, isolated molecules, 298.15 K, machine-learned potential, ±0.6 kcal/mol)

tautomer A	tautomer B	ΔH (A to B) (kcal/mol)	ΔG (A to B) (kcal/mol)
C=C(O)C1CC(=C(O)OC)C(=O)O1	COC(=O)C1CC(C(C)=O)OC1=O	-21.2	-22.0
C=C(O)C1CC(C(=O)OC)=C(O)O1	COC(=O)C1CC(C(C)=O)OC1=O	-20.2	-20.8
C=C(O)C1CC(C(=O)OC)C(=O)O1	COC(=O)C1CC(C(C)=O)OC1=O	-11.0	-11.0
COC(O)=C1CC(=C(C)O)OC1=O	COC(=O)C1CC(C(C)=O)OC1=O	-17.8	-18.2
COC(O)=C1CC(C(F)(F)F)=C(O)O1	COC(=O)C1CC(C(F)(F)F)C(=O)O1	-47.3	-46.7
COC(=O)C1CC(C(F)(F)F)=C(O)O1	COC(=O)C1CC(C(F)(F)F)C(=O)O1	-20.5	-20.4
COC(O)=C1CC(C(F)(F)F)C(=O)O1	COC(=O)C1CC(C(F)(F)F)C(=O)O1	-25.9	-25.4